Proton affinities, calculated (isolated molecules, 298.15 K, ±0.02 eV)

CS(=O)(=O)COC(=O)NCC=O:

ion formed	atom	proton affinity (eV)
CS(=O)(=O)COC(=[OH+])NCC=O	O	8.953
CS(=O)(=O)COC(=O)NCC=[OH+]	O	8.784

CSc1ccc([N+](=O)[O-])cc1Cc1ccccc1:

ion formed	atom	proton affinity (eV)
C[SH+]c1ccc([N+](=O)[O-])cc1Cc1ccccc1	S	8.622

CCOC(C)c1cc(O)cnn1:

ion formed	atom	proton affinity (eV)
CCOC(C)c1cc(O)cn[nH+]1	N	10.093
CCOC(C)c1cc(O)c[nH+]n1	N	9.789
CCOC(C)c1cc([OH2+])cnn1	O	7.212

FCc1cc(-c2ccc(Cl)cc2)[nH]n1:

ion formed	atom	proton affinity (eV)
FCc1cc(-c2ccc(Cl)cc2)[nH][nH+]1	N	9.436

Fc1ccc2ccc(C3CC3)nc2c1:

ion formed	atom	proton affinity (eV)
Fc1ccc2ccc(C3CC3)[nH+]c2c1	N	9.951

CC(O)CN(C)C:

ion formed	atom	proton affinity (eV)
CC(O)C[NH+](C)C	N	10.079

Cc1ccc(C#CCCO)cc1:

ion formed	atom	proton affinity (eV)
Cc1ccc(C#CCC[OH2+])cc1	O	8.455

NCc1cccc(-c2ccco2)c1:

ion formed	atom	proton affinity (eV)
[NH3+]Cc1cccc(-c2ccco2)c1	N	9.649

CC(=O)NCOC(=N)CCC#N:

ion formed	atom	proton affinity (eV)
CC(=O)NCOC(=[NH2+])CCC#N	N	9.941
CC(=[OH+])NCOC(=N)CCC#N	O	9.384

CCCC=Cc1cccc(CO)c1:

ion formed	atom	proton affinity (eV)
CCCC=Cc1cccc(C[OH2+])c1	O	8.398